## Heats of reaction (calculated, isolated molecules, 298.15 K, ±2 kJ/mol)

reaction                                                           type                                           heat of reaction (kJ/mol)  Gibbs energy of reaction (kJ/mol)
N#Cc1ccc(C2C=CC=C2)cc1 + hydrogen, [H][H] → N#Cc1ccc(C2C=CCC2)cc1  hydrogenation of the C=C bond                  -106.2                     -69.7
N#Cc1ccc(C2C=CC=C2)cc1 + water, O → N#Cc1ccc(C2C=CC(O)C2)cc1       addition of water to the C=C bond              -26.2                      21.3
NC(=O)C1C=CC=C1 + methane, C → CC1C=CC=C1 + formamide, NC=O        exchange of groups with methane                34.6                       25.6
NC(=O)C1C=CC=C1 + water, O → NC(=O)C1C=CCC1O                       addition of water to the C=C bond              -32.7                      15.8
O=C(O)CC1C=CC=C1 + methanol, CO → COC(=O)CC1C=CC=C1 + water, O     esterification with methanol                   -20.5                      -15.3
O=C(O)CC1C=CC=C1 + hydrogen, [H][H] → O=C(O)CC1C=CCC1              hydrogenation of the C=C bond                  -104.2                     -68.3
OB(O)C1C=CC=C1 + hydrogen chloride, Cl → OB(O)C1C=CCC1Cl           addition of hydrogen chloride to the C=C bond  -31.3                      13.7
OB(O)C1C=CC=C1 + hydrogen chloride, Cl → OB(O)C1C=CC(Cl)C1         addition of hydrogen chloride to the C=C bond  -42.0                      4.7
OC1C=CC=C1 + hydrogen chloride, Cl → OC1C=CC(Cl)C1                 addition of hydrogen chloride to the C=C bond  -67.0                      -22.2
OC1C=CC=C1 + hydrogen, [H][H] → OC1C=CCC1                          hydrogenation of the C=C bond                  -121.2                     -85.2
OCCC1C=CC=C1 + hydrogen chloride, Cl → OCCC1C=CC(Cl)C1             addition of hydrogen chloride to the C=C bond  -46.1                      -2.7
OCCC1C=CC=C1 + hydrogen chloride, Cl → OCCC1C=CCC1Cl               addition of hydrogen chloride to the C=C bond  -50.0                      -4.4